# Proton affinities (calculated, gas phase, 298.15 K, machine-learned potential, ±2 kJ/mol)

## NCC1CNCOC1

ion formed	atom	proton affinity (kJ/mol)
[NH3+]CC1CNCOC1	N	975.5
NCC1C[NH2+]COC1	N	974.4

## CCc1ccc(C(=O)OC)nn1

ion formed	atom	proton affinity (kJ/mol)
CCc1ccc(C(=O)OC)[nH+]n1	N	944.4
CCc1ccc(C(=O)OC)n[nH+]1	N	934.6
CCc1ccc(C(=[OH+])OC)nn1	O	874.8

## COC(=O)c1c(C)cccc1O

ion formed	atom	proton affinity (kJ/mol)
COC(=[OH+])c1c(C)cccc1O	O	873.6
C[OH+]C(=O)c1c(C)cccc1O	O	796.5